# Computed geometry and vibrations (isolated molecules, Å, at the energy minimum)

## N#C[C@@H]1N[C@@H]1F, C3H3FN2

9
N#C[C@@H]1N[C@@H]1F C3H3FN2
N -0.7674 0.8151 -2.3739
H 1.1347 1.1493 0.3747
C -0.7130 0.5006 -1.2623
H -1.6063 0.1143 0.6397
C -0.6547 0.1387 0.1311
N 0.4809 0.6365 0.9580
H 0.3361 -1.4791 1.3433
C 0.4576 -0.7365 0.5696
F 1.3321 -1.1390 -0.3803

Vibrational wavenumbers, cm⁻¹: 142, 201, 370, 450, 563, 639, 771, 836, 941, 1018, 1114, 1144, 1174, 1228, 1288, 1385, 1428, 2298, 3196, 3208, 3519
Zero-point energy: 161.0 kJ/mol
Entropy at 298.15 K (vibrations below 60 cm^-1 counted as 60): 310.0 J/(mol K)
Rotational constants (GHz): 6.916, 3.069, 2.422

## N#C[C@@H]1N[C@@H]1N, C3H5N3

11
N#C[C@@H]1N[C@@H]1N C3H5N3
H -0.6991 1.6153 1.1747
H -0.6677 -1.5216 -0.6135
C -0.3596 0.4675 -0.5088
H -0.4028 1.3596 -1.1189
H -1.8067 -0.6261 -1.3716
N -0.8176 -0.6940 -1.1759
C 0.7741 0.3950 0.4417
H 1.4881 1.2054 0.4564
N 1.7640 -1.9421 1.0074
N -0.6025 0.6360 0.9301
C 1.3298 -0.8950 0.7784

Vibrational wavenumbers, cm⁻¹: 138, 207, 241, 381, 442, 564, 622, 799, 810, 849, 934, 957, 1040, 1121, 1146, 1210, 1279, 1313, 1402, 1484, 1672, 2298, 3168, 3186, 3512, 3516, 3601
Zero-point energy: 226.6 kJ/mol
Entropy at 298.15 K (vibrations below 60 cm^-1 counted as 60): 318.5 J/(mol K)
Rotational constants (GHz): 6.658, 3.052, 2.372

## N#C[C@@H]1N[C@H]1N, C3H5N3

11
N#C[C@@H]1N[C@H]1N C3H5N3
H -0.2342 0.5803 -1.4037
H -2.4025 0.4076 -0.2418
N 3.1773 0.2516 -0.5026
C 0.7790 -0.2397 0.3723
N -1.5676 0.5184 0.3183
H 0.6670 -0.1859 1.4455
C 2.1120 0.0148 -0.1204
H -1.5159 1.4893 0.5964
N -0.0039 -1.2567 -0.3565
H -0.6016 -1.7185 0.3220
C -0.4095 0.1389 -0.4295

Vibrational wavenumbers, cm⁻¹: 156, 186, 249, 372, 454, 515, 568, 806, 861, 898, 935, 1000, 1076, 1130, 1194, 1233, 1270, 1292, 1371, 1474, 1664, 2299, 3138, 3188, 3505, 3512, 3593
Zero-point energy: 226.9 kJ/mol
Entropy at 298.15 K (vibrations below 60 cm^-1 counted as 60): 318.4 J/(mol K)
Rotational constants (GHz): 11.196, 2.163, 1.981

## N#C[C@@H]1N[C@@H]1OC(F)(F)F, C4H3F3N2O

13
N#C[C@@H]1N[C@@H]1OC(F)(F)F C4H3F3N2O
F -0.1701 -1.4102 2.5224
C -0.0522 0.9995 -1.0969
F 1.5178 -1.8566 1.2627
H -1.6231 -0.2876 -1.4663
C -0.8539 1.7694 -0.1804
N -0.6742 -0.1509 -1.8016
H 0.6454 1.5694 -1.6917
O -0.3203 -0.9269 0.4257
H 1.1945 -0.8663 -1.0165
N -1.5093 2.3928 0.5403
C 0.2510 -0.4134 -0.7463
C 0.5204 -0.9980 1.4845
F 1.0740 0.1790 1.7642

Vibrational wavenumbers, cm⁻¹: 39, 60, 141, 160, 222, 327, 383, 434, 459, 551, 585, 622, 680, 701, 783, 846, 891, 980, 1039, 1120, 1146, 1179, 1215, 1218, 1260, 1300, 1328, 1394, 1438, 2298, 3187, 3197, 3513
Zero-point energy: 207.5 kJ/mol
Entropy at 298.15 K (vibrations below 60 cm^-1 counted as 60): 392.1 J/(mol K)
Rotational constants (GHz): 2.266, 1.033, 0.848

## N#C[C@@H]1N[C@H]1OC(F)(F)F, C4H3F3N2O

13
N#C[C@@H]1N[C@H]1OC(F)(F)F C4H3F3N2O
O 0.7805 0.0569 1.1942
C -0.0236 0.6090 0.1889
H 0.5159 1.2114 -0.5289
H -1.6023 1.8742 0.2065
N -2.0622 0.2121 -2.6804
H -1.4692 -1.0667 0.2307
C -1.6958 0.0434 -1.5962
C 1.7639 -0.7518 0.7471
F 2.4622 -1.1539 1.7858
F 2.5800 -0.1273 -0.1048
F 1.2851 -1.8227 0.1113
N -1.2910 1.0361 0.6827
C -1.2437 -0.1207 -0.2369

Vibrational wavenumbers, cm⁻¹: 32, 76, 107, 173, 223, 309, 410, 429, 476, 514, 557, 624, 650, 698, 830, 880, 952, 971, 1034, 1082, 1135, 1171, 1212, 1242, 1255, 1304, 1325, 1354, 1470, 2295, 3184, 3206, 3539
Zero-point energy: 207.7 kJ/mol
Entropy at 298.15 K (vibrations below 60 cm^-1 counted as 60): 393.0 J/(mol K)
Rotational constants (GHz): 2.866, 0.779, 0.709

## N#C[C@@H]1N[C@H]1[N+](=O)[O-], C3H3N3O2

11
N#C[C@@H]1N[C@H]1[N+](=O)[O-] C3H3N3O2
N -0.6494 0.0345 1.1175
O 1.6680 1.8818 -0.8352
C -0.1090 0.6580 -0.0526
N 1.3201 1.0427 -0.0272
N -2.3646 -1.7896 -1.3621
H -0.6996 1.3637 -0.6130
H 0.5320 -1.4330 -0.0088
C -0.3489 -0.8068 -0.0470
O 2.0350 0.4852 0.7931
H 0.0941 -0.0861 1.8010
C -1.4776 -1.3504 -0.7655

Vibrational wavenumbers, cm⁻¹: 80, 130, 168, 267, 324, 459, 521, 555, 713, 732, 877, 881, 927, 997, 1042, 1118, 1162, 1217, 1296, 1308, 1396, 1450, 1627, 2306, 3182, 3240, 3494
Zero-point energy: 188.2 kJ/mol
Entropy at 298.15 K (vibrations below 60 cm^-1 counted as 60): 350.5 J/(mol K)
Rotational constants (GHz): 5.531, 1.223, 1.116